# Calculated bond strengths of CC#CCCc1ccccc1 (isolated molecules, 298.15 K, from a machine-learned potential, ±0.02 eV)

bond: radicals formed; bond dissociation enthalpy (eV)
C-C: [CH3] (methyl radical) + [C]#CCCc1ccccc1; 5.429
C-C: [C]#CC + [CH2]Cc1ccccc1; 5.409
C-H: CC#CCCc1cc[c]cc1 + [H] (hydrogen atom); 4.895
C-H: CC#CCCc1c[c]ccc1 + [H] (hydrogen atom); 4.878
C-H: CC#CCCc1[c]cccc1 + [H] (hydrogen atom); 4.876
C-C: [CH2]CC#CC + [c]1ccccc1 (phenyl radical); 4.491
C-H: [CH2]C#CCCc1ccccc1 + [H] (hydrogen atom); 3.937
C-H: CC#CC[CH]c1ccccc1 + [H] (hydrogen atom); 3.875
C-H: CC#C[CH]Cc1ccccc1 + [H] (hydrogen atom); 3.860
C-C: [CH2]C#CC + [CH2]c1ccccc1 (benzyl radical); 2.867